# Computed geometry (isolated molecules, Å, at the energy minimum)

## CO[C@H](Cl)[C@H]1CCC[C@H]2CCC[C@@H](N)[C@@]2(/C=N\O)CC1, C15H27ClN2O2

Rotational constants (GHz): 0.483, 0.210, 0.194

47
CO[C@H](Cl)[C@H]1CCC[C@H]2CCC[C@@H](N)[C@@]2(/C=N\O)CC1 C15H27ClN2O2
H -0.6514 -2.1792 3.5680
Cl -0.3811 0.9406 -3.6727
H 2.6693 1.9594 -0.7671
C -0.3928 -1.2687 0.2542
H -0.9204 0.5595 2.2640
C 0.3885 -1.8641 -0.9042
C -0.7205 1.2547 -0.5087
C 1.8164 -0.0747 1.2028
H -0.1580 5.0047 -3.4070
H -0.3398 3.5720 -4.4479
H 0.9417 1.8306 1.7278
H -0.6453 -3.2251 1.0990
H 0.3211 0.0478 3.3903
N 1.2918 -2.7670 -0.9556
C -1.3192 -2.4224 0.7939
H -1.9028 -0.9998 3.9172
H -0.6697 1.7546 0.4575
H -2.8902 -2.3018 -0.5182
H -2.1759 -0.0458 0.3136
H 1.6011 1.9979 -3.0131
C -2.1238 -1.9903 2.0170
C -1.2642 -1.3902 3.1233
H 1.2805 4.0889 -3.9177
C 0.5148 -0.8689 1.4528
N -2.2406 -2.9989 -0.1774
H 1.0403 0.3246 -1.3562
C 0.6187 1.9866 -2.5356
C -0.3357 -0.3038 2.5908
H -2.6612 -2.8668 2.3792
H 2.6701 1.8571 1.5845
H 2.4549 -0.3274 2.0521
C 0.6616 1.3287 -1.1732
H 1.4446 3.1025 -0.2351
H 0.1230 -1.5359 -1.9048
H 2.3290 -0.4836 0.3276
H 0.8821 -1.8266 1.8241
O 1.6696 -3.2606 0.3062
H -1.6665 -0.4984 -1.2866
C 1.7670 1.4575 1.1200
H -1.7437 -3.3679 -0.9779
C 0.2288 4.0165 -3.6316
C -1.2955 -0.1503 -0.3205
H 2.3339 -3.9112 0.0687
O 0.0870 3.2465 -2.4481
H -1.4358 1.8292 -1.0977
C 1.6869 2.0394 -0.2918
H -2.8888 -1.2700 1.7142

## CO[C@H](Cl)[C@H]1CCC[C@@H]2CCC[C@H](N)[C@@]2(/C=N\O)CC1, C15H27ClN2O2

Rotational constants (GHz): 0.458, 0.188, 0.177

47
CO[C@H](Cl)[C@H]1CCC[C@@H]2CCC[C@H](N)[C@@]2(/C=N\O)CC1 C15H27ClN2O2
H 1.4703 -0.0049 -0.3657
H -2.1650 -1.9090 -3.4379
H -2.2171 1.9050 -0.8996
H -0.2706 -0.0816 2.0908
C -2.1626 -1.5432 0.9613
H 5.0596 2.4490 -0.6393
C 0.3208 2.4655 0.4329
C -0.3127 -2.3242 -0.5374
H 0.5396 3.5038 0.6957
C -1.2241 -2.7424 -1.6834
H 0.5688 -1.5453 1.8003
C 1.4208 1.6017 1.0638
H 1.3298 1.6959 2.1502
C 4.1311 2.7599 -1.1170
H 2.3082 -0.3231 1.1196
N -0.0049 -3.5171 0.2376
C -1.1047 2.1382 0.8963
Cl 4.0874 1.5451 1.7701
H -2.8395 0.9575 0.4245
N -2.4261 -2.1225 2.0700
O -1.2977 -2.4314 2.8509
C -1.9116 1.2641 -0.0674
H 0.6288 -1.9735 -0.9735
H -0.7466 -3.5733 -2.2016
C -2.1184 -0.4241 -1.8742
H 4.1836 2.5733 -2.1843
H -1.6579 3.0727 1.0049
H -0.8480 -3.8652 0.6790
O 3.0384 2.0014 -0.6243
H -2.1648 -3.1256 -1.2725
H -3.1153 -0.7029 -1.5190
H -1.0767 1.7025 1.8942
H 3.9693 3.8254 -0.9370
H -1.7058 -2.8188 3.6284
C 2.7613 2.2226 0.7022
H -2.2661 0.4253 -2.5443
C -1.2434 0.0400 -0.7042
C -0.8807 -1.1104 0.2809
H 2.7835 3.2887 0.9394
H 0.6379 -3.3124 0.9894
C 0.1964 -0.6591 1.2961
H -0.3019 0.3666 -1.1533
C 1.3947 0.1126 0.7152
H -3.0840 -1.3581 0.4210
C -1.5057 -1.5899 -2.6298
H 0.3896 2.4091 -0.6562
H -0.5681 -1.2676 -3.0928

## CO[C@H](Cl)[C@H]1CCC[C@@H]2CCC[C@@H](N)[C@]2(/C=N\O)CC1, C15H27ClN2O2

Rotational constants (GHz): 0.554, 0.174, 0.153

47
CO[C@H](Cl)[C@H]1CCC[C@@H]2CCC[C@@H](N)[C@]2(/C=N\O)CC1 C15H27ClN2O2
H 0.9638 2.4187 -2.4472
H -2.1878 0.7558 -0.9086
C -2.1628 -1.2487 -0.0851
C -1.5188 2.2330 1.5010
H 0.4350 -1.2673 0.6336
C 0.0821 -3.6294 -0.4753
H -0.9188 4.1454 2.2885
H 1.1480 -4.8723 1.5329
C 1.5168 1.1634 1.1082
H -0.1450 0.2153 -1.7248
C -0.0425 -2.2882 -1.1820
N 1.1828 2.8969 -1.5836
C 0.6504 0.1643 -0.9787
H -1.7869 -1.7233 0.8263
H -0.2270 4.6147 0.1051
C -0.9564 0.9339 0.8734
H -0.7097 0.2537 1.6933
H -1.5998 -1.1623 -2.1575
O 1.4064 -3.9377 -0.2971
H -2.0828 -2.7417 -1.6322
H 1.5777 0.4145 -1.4932
H 0.2694 2.8841 2.5098
H 1.2897 3.9521 0.7058
C 0.3714 1.2249 0.0960
C 0.7729 -1.2540 -0.4054
C -2.1017 0.2821 0.0753
H 1.8161 -1.5564 -0.3801
C 0.2416 3.7149 0.5107
H -2.2456 2.6681 0.8077
C 0.1825 2.6158 -0.5470
H -3.0133 0.5647 0.6072
N 2.7726 1.3975 1.0166
H 2.5606 2.2338 -0.7418
H 1.2604 -5.9605 0.1269
H -0.4629 -3.6464 0.4733
Cl -0.7364 -4.9433 -1.4562
H 0.3900 -2.4208 -2.1770
H -3.2219 -1.5070 -0.1285
H 1.2029 3.8884 -1.7854
H 2.7084 -5.1024 0.7089
H 1.2676 0.7690 2.0881
H -0.8206 2.6049 -0.9883
C -0.4601 3.2831 1.8056
H -2.0790 1.9741 2.4006
C 1.6347 -5.0377 0.5688
O 3.2854 1.8992 -0.1593
C -1.5095 -1.8668 -1.3292

## C=C[C@H](OC(=O)CCF)c1ccncc1, C11H12FNO2

Rotational constants (GHz): 0.978, 0.347, 0.290

27
C=C[C@H](OC(=O)CCF)c1ccncc1 C11H12FNO2
H -1.0670 -3.5832 2.2830
H 0.6180 0.9005 -4.8289
H -1.1862 1.4897 2.6387
C -2.5019 1.7271 1.0222
C 1.8325 -2.1377 2.2085
C -1.3470 1.3659 1.5744
C 0.2065 -0.5805 1.3985
C -0.7502 -1.5694 1.6077
H -1.7933 -1.3838 1.3913
H 2.8549 -2.3922 2.4564
H 0.6794 1.4368 0.9156
F 0.6539 2.5225 -3.6487
N 0.9247 -3.0933 2.4151
O 1.6496 0.7431 -1.0806
C -0.1820 0.7718 0.8464
H -2.6816 1.6106 -0.0358
O -0.5359 0.6413 -0.5440
H -1.0209 0.6907 -2.9151
C 0.0247 0.4078 -2.8195
C 1.5282 -0.8779 1.7027
H 2.3087 -0.1494 1.5341
H 1.9358 0.9780 -3.6272
C 0.4972 0.6253 -1.4046
C 0.8789 1.1623 -3.8056
H 0.1027 -0.6627 -3.0222
H -3.2869 2.1548 1.6276
C -0.3427 -2.7980 2.1097

## CCC[C@H](C#N)CN, C6H12N2

Rotational constants (GHz): 3.373, 1.080, 0.865

20
CCC[C@H](C#N)CN C6H12N2
H -1.8920 -2.7548 0.2063
H 1.0666 -1.9638 0.1446
H 1.5115 0.5149 -0.1593
C -0.3978 -0.4666 -0.3174
C 0.3730 1.0259 1.4908
C 0.0193 -1.7549 0.3763
H -0.0396 -1.6193 1.4579
H 0.1608 1.7639 -1.7973
H -0.7858 -3.0962 -1.1211
H 1.7989 3.0716 -0.6389
H -0.5352 -3.8504 0.4511
N 0.2764 1.2834 2.6145
H -0.3338 -0.5963 -1.4007
H -0.9940 2.2016 -0.5517
H -1.4420 -0.2426 -0.0857
C 0.4631 0.7420 0.0548
C -0.8464 -2.9328 -0.0448
N 0.8134 3.2063 -0.4574
H 0.7217 3.4685 0.5156
C 0.0616 1.9996 -0.7374

## O=C(C[N+](=O)[O-])/N=C/C(F)F, C4H4F2N2O3

Rotational constants (GHz): 1.709, 0.644, 0.509

15
O=C(C[N+](=O)[O-])/N=C/C(F)F C4H4F2N2O3
N -0.5914 -0.0099 0.6417
N 2.1271 0.3232 -0.2707
H 1.9349 2.1994 0.6142
H -1.2966 0.1989 -1.3068
C -1.2276 -0.3825 -0.3877
O 1.6067 0.3680 -1.3766
O -0.5888 2.2902 0.6680
F -1.4234 -2.4899 -1.3455
C 1.5305 1.2049 0.7749
F -3.2419 -1.5020 -0.6501
H -1.8434 -2.2144 0.5892
H 1.8318 0.8114 1.7405
C 0.0215 1.2553 0.6397
O 3.0947 -0.3460 0.0371
C -1.9339 -1.7065 -0.3679